# Computed electron affinities of radicals (isolated molecules, 298.15 K, machine-learned potential, ±2 kJ/mol)

radical: anion | electron affinity (kJ/mol)
- [O]C(=O)C1CCCCO1: O=C([O-])C1CCCCO1 | 345